Calculated vibrations (isolated molecules, harmonic)

COc1nccc(S)n1, C5H6N2OS

Vibrational wavenumbers, cm⁻¹: 100, 160, 196, 202, 236, 294, 306, 407, 451, 519, 631, 669, 724, 806, 826, 891, 926, 997, 1002, 1101, 1126, 1187, 1206, 1214, 1245, 1357, 1419, 1463, 1497, 1508, 1510, 1595, 1622, 2714, 3061, 3142, 3173, 3183, 3224
Zero-point energy: 68.5 kcal/mol
Entropy at 298.15 K (vibrations below 60 cm^-1 counted as 60): 375.5 J/(mol K)
Rotational constants (GHz): 3.378, 0.877, 0.699

CS(=O)(=O)c1ccnc(C(F)(F)F)n1, C6H5F3N2O2S

Vibrational wavenumbers, cm⁻¹: 10, 25, 101, 109, 126, 194, 212, 263, 268, 296, 315, 351, 378, 430, 452, 507, 540, 549, 592, 681, 687, 733, 788, 822, 845, 880, 978, 982, 1008, 1017, 1108, 1158, 1180, 1205, 1212, 1238, 1254, 1351, 1354, 1386, 1448, 1453, 1463, 1479, 1606, 1611, 3066, 3171, 3192, 3195, 3230
Zero-point energy: 75.1 kcal/mol
Entropy at 298.15 K (vibrations below 60 cm^-1 counted as 60): 467.2 J/(mol K)
Rotational constants (GHz): 1.248, 0.372, 0.322

CS(=O)(=O)c1ccnc(C2CC2)n1, C8H10N2O2S

Vibrational wavenumbers, cm⁻¹: 34, 53, 116, 120, 145, 195, 209, 268, 273, 298, 317, 360, 443, 469, 510, 540, 602, 664, 707, 781, 794, 808, 835, 842, 864, 923, 948, 977, 984, 1004, 1010, 1057, 1068, 1093, 1118, 1135, 1168, 1202, 1213, 1222, 1229, 1311, 1346, 1354, 1381, 1452, 1455, 1462, 1466, 1482, 1507, 1597, 1615, 3065, 3154, 3156, 3170, 3180, 3188, 3211, 3235, 3246, 3258
Zero-point energy: 111.3 kcal/mol
Entropy at 298.15 K (vibrations below 60 cm^-1 counted as 60): 455.5 J/(mol K)
Rotational constants (GHz): 1.657, 0.413, 0.366

CS(=O)(=O)c1ccnc(S(C)(=O)=O)n1, C6H8N2O4S2

Vibrational wavenumbers, cm⁻¹: 17, 24, 91, 96, 119, 190, 197, 211, 237, 258, 286, 292, 323, 339, 348, 385, 455, 502, 518, 536, 554, 645, 687, 762, 787, 800, 838, 871, 977, 978, 978, 983, 1005, 1013, 1112, 1174, 1178, 1202, 1222, 1276, 1354, 1358, 1376, 1384, 1390, 1451, 1453, 1456, 1460, 1465, 1591, 1606, 3066, 3070, 3172, 3174, 3191, 3196, 3198, 3231
Zero-point energy: 95.9 kcal/mol
Entropy at 298.15 K (vibrations below 60 cm^-1 counted as 60): 490.8 J/(mol K)
Rotational constants (GHz): 1.174, 0.337, 0.293

CS(=O)(=O)c1ccnc(S)n1, C5H6N2O2S2

Vibrational wavenumbers, cm⁻¹: 30, 106, 129, 159, 194, 249, 275, 288, 329, 337, 388, 435, 450, 506, 541, 633, 692, 778, 793, 828, 860, 933, 977, 982, 1000, 1008, 1103, 1170, 1200, 1225, 1253, 1350, 1370, 1383, 1448, 1454, 1464, 1589, 1603, 2722, 3066, 3171, 3189, 3190, 3238
Zero-point energy: 71.6 kcal/mol
Entropy at 298.15 K (vibrations below 60 cm^-1 counted as 60): 425.4 J/(mol K)
Rotational constants (GHz): 1.680, 0.547, 0.452

CS(=O)(=O)c1nccc(Cl)n1, C5H5ClN2O2S

Vibrational wavenumbers, cm⁻¹: 23, 109, 132, 173, 218, 253, 277, 293, 345, 373, 441, 441, 515, 549, 637, 695, 780, 792, 830, 857, 977, 982, 1003, 1010, 1112, 1179, 1193, 1218, 1266, 1355, 1381, 1391, 1451, 1454, 1458, 1590, 1598, 3070, 3174, 3195, 3196, 3237
Zero-point energy: 66.1 kcal/mol
Entropy at 298.15 K (vibrations below 60 cm^-1 counted as 60): 417.5 J/(mol K)
Rotational constants (GHz): 1.685, 0.543, 0.448